Calculated conformers (isolated molecules, atoms numbered as in the SMILES, hydrogens last, from a machine-learned potential, ±0.4 kJ/mol):

OCc1ccc2c(S)c[nH]c2c1

| conformer | shape | ΔE (kJ/mol) |
| --- | --- | --- |
| 1 | H13-O1-C2-C3 49°; O1-C2-C3-C4 -103°; C6-C7-S8-H18 -78° | 0.0 |
| 2 | H13-O1-C2-C3 171°; O1-C2-C3-C4 -61°; C6-C7-S8-H18 77° | 5.0 |
| 3 | H13-O1-C2-C3 49°; O1-C2-C3-C4 -103°; C6-C7-S8-H18 180° | 10.2 |
| 4 | H13-O1-C2-C3 -180°; O1-C2-C3-C4 -179°; C6-C7-S8-H18 177° | 12.0 |
| 5 | H13-O1-C2-C3 168°; O1-C2-C3-C4 -40°; C6-C7-S8-H18 179° | 15.7 |

Oc1c[nH]c2cc(Cc3ccccc3)ccc12

| conformer | shape | ΔE (kJ/mol) |
| --- | --- | --- |
| 1 | H18-O1-C2-C3 179°; C6-C7-C8-C9 -14°; C7-C8-C9-C10 100° | 0.0 |
| 2 | H18-O1-C2-C3 174°; C6-C7-C8-C9 -113°; C7-C8-C9-C10 37° | 0.4 |
| 3 | H18-O1-C2-C3 -178°; C6-C7-C8-C9 -117°; C7-C8-C9-C10 -119° | 0.4 |
| 4 | H18-O1-C2-C3 -179°; C6-C7-C8-C9 -59°; C7-C8-C9-C10 119° | 1.4 |
| 5 | H18-O1-C2-C3 -1°; C6-C7-C8-C9 -116°; C7-C8-C9-C10 -119° | 1.4 |

Oc1c[nH]c2cc(F)ccc12

| conformer | shape | ΔE (kJ/mol) |
| --- | --- | --- |
| 1 | H12-O1-C2-C3 2° | 0.0 |
| 2 | H12-O1-C2-C3 178° | 0.4 |